Computed geometry and vibrations (isolated molecules, Å, at the energy minimum)

CCCCC(N)=O, C5H11NO

18
CCCCC(N)=O C5H11NO
C -0.6630 -0.5604 0.4449
H -0.3129 0.9165 -1.0689
H 3.2957 -0.1423 0.4952
H -2.7816 0.8301 -0.7032
O 0.8633 1.6555 1.3764
H -1.1495 -1.5337 0.5375
C -0.8249 -0.0436 -0.9776
H 3.2989 1.5360 0.9101
N 2.7904 0.6943 0.7113
H -2.8181 -0.8301 -1.2902
C 0.7946 -0.6900 0.8603
C 1.4622 0.6640 1.0085
H -1.1599 0.1203 1.1370
H 0.8699 -1.1813 1.8333
H 1.3473 -1.3051 0.1467
C -2.2869 0.1194 -1.3650
H -0.3333 -0.7324 -1.6703
H -2.3922 0.4828 -2.3860

Vibrational wavenumbers, cm⁻¹: 31, 80, 104, 192, 235, 248, 282, 363, 492, 515, 613, 660, 744, 809, 851, 908, 955, 1037, 1072, 1086, 1128, 1151, 1240, 1271, 1309, 1335, 1345, 1410, 1417, 1425, 1472, 1486, 1500, 1508, 1515, 1628, 1769, 3023, 3034, 3035, 3042, 3066, 3079, 3098, 3110, 3117, 3610, 3751
Zero-point energy: 100.3 kcal/mol
Entropy at 298.15 K (vibrations below 60 cm^-1 counted as 60): 382.6 J/(mol K)
Rotational constants (GHz): 5.351, 1.314, 1.251

CC(C)[C@@]1([N+](=O)[O-])C[C@@H](S(N)(=O)=O)CC[C@@H]1C#N, C10H17N3O4S

35
CC(C)[C@@]1([N+](=O)[O-])C[C@@H](S(N)(=O)=O)CC[C@@H]1C#N C10H17N3O4S
H -1.0509 0.7611 -1.9317
C 0.4497 2.0813 -1.1073
C 0.6729 -1.7667 1.0975
H 0.3486 2.7600 -1.9518
C 0.5383 -0.6988 -0.0122
H -0.3232 -3.5043 1.8625
N 4.1017 -0.9680 0.0335
H 1.5432 -2.3643 0.8165
N 0.4477 -1.4954 -1.3166
H -0.6480 0.6774 1.0852
C -0.5398 -2.6898 1.1736
H -4.0129 1.3568 0.1530
C 1.6761 1.1925 -1.2770
C 0.9499 -1.1457 2.4641
H 0.1434 -0.4831 2.7788
H 2.5770 1.8029 -1.3107
C 1.7719 0.2209 -0.0967
H 1.7375 0.8201 0.8171
O -0.6420 -1.5988 -1.8598
S -2.1870 2.3173 -0.6517
H 0.5664 2.6917 -0.2079
C 3.0565 -0.4819 -0.0548
O 1.4758 -2.0142 -1.7160
O -2.0765 2.7848 0.6960
H -1.5978 -0.4475 0.1133
C -0.7068 0.1733 0.1194
H 1.0240 -1.9424 3.2024
H 1.6326 0.6347 -2.2144
H -4.0406 1.4536 -1.5261
O -2.2755 3.2255 -1.7504
H -1.4168 -2.1641 1.5513
N -3.4780 1.3023 -0.7015
C -0.8127 1.2315 -0.9771
H 1.8884 -0.5949 2.4900
H -0.7931 -3.1278 0.2095

Vibrational wavenumbers, cm⁻¹: 43, 50, 64, 70, 108, 110, 131, 154, 185, 190, 219, 224, 236, 246, 258, 284, 316, 327, 350, 360, 382, 414, 416, 443, 462, 482, 507, 520, 546, 582, 618, 632, 662, 724, 785, 822, 857, 871, 899, 909, 927, 945, 950, 983, 1004, 1031, 1062, 1078, 1089, 1104, 1118, 1142, 1172, 1188, 1198, 1213, 1225, 1263, 1278, 1301, 1334, 1338, 1346, 1370, 1376, 1380, 1394, 1397, 1400, 1412, 1418, 1436, 1487, 1494, 1504, 1507, 1512, 1519, 1522, 1593, 1602, 2295, 3041, 3043, 3044, 3047, 3055, 3060, 3071, 3089, 3112, 3117, 3120, 3122, 3128, 3129, 3149, 3538, 3651
Zero-point energy: 178.5 kcal/mol
Entropy at 298.15 K (vibrations below 60 cm^-1 counted as 60): 573.8 J/(mol K)
Rotational constants (GHz): 0.647, 0.273, 0.253

CC(C)[C@@]1([N+](=O)[O-])C[C@@H](S(N)(=O)=O)CC[C@H]1C#N, C10H17N3O4S

35
CC(C)[C@@]1([N+](=O)[O-])C[C@@H](S(N)(=O)=O)CC[C@H]1C#N C10H17N3O4S
N 0.7357 -3.0212 0.9549
C 1.0339 -2.0592 0.3863
N 0.5715 1.0321 -1.6877
C 1.3933 0.5696 1.8083
H 0.4147 2.2180 0.8081
C 0.1443 1.2844 1.3091
O 0.0039 2.6132 3.5286
H 0.5917 -1.2416 -3.3914
C 2.2175 0.0862 0.6222
C -0.6871 0.4142 0.3718
C -0.7610 -1.0480 -1.6994
O 1.5340 0.8431 -2.4182
C 1.4022 -0.8221 -0.3097
H -0.8692 0.4326 4.3647
H -1.5476 0.9728 0.0189
S -0.8541 1.8669 2.6644
H -1.4550 0.3555 -3.2049
H -1.0457 -0.4569 0.9258
H 1.9823 1.2402 2.4305
H -2.2841 0.3685 3.4596
C 0.1165 -0.1295 -0.8079
O -0.0794 2.0619 -1.6515
H 1.0974 -0.2853 2.4213
H 0.7194 -2.5712 -2.2294
H -2.4587 0.3417 -1.7565
O -2.0464 2.4300 2.1158
N -1.2810 0.4821 3.4442
H -1.2267 -1.7348 -0.9877
H -2.5377 -0.9959 -2.8969
H 2.5762 0.9341 0.0361
C 0.0307 -1.8773 -2.7076
C -1.8672 -0.2821 -2.4220
H 3.0944 -0.4591 0.9677
H 2.0084 -1.0926 -1.1711
H -0.6670 -2.4705 -3.2967

Vibrational wavenumbers, cm⁻¹: 44, 53, 67, 84, 107, 118, 127, 154, 184, 198, 217, 237, 247, 260, 269, 275, 322, 329, 359, 375, 387, 426, 431, 441, 446, 461, 491, 529, 556, 586, 620, 644, 691, 754, 781, 805, 862, 871, 884, 912, 931, 943, 960, 965, 980, 999, 1062, 1085, 1092, 1099, 1132, 1143, 1157, 1178, 1188, 1211, 1224, 1266, 1276, 1304, 1326, 1334, 1341, 1352, 1366, 1380, 1391, 1400, 1406, 1410, 1419, 1438, 1484, 1494, 1501, 1506, 1510, 1517, 1523, 1594, 1600, 2290, 3042, 3044, 3047, 3049, 3053, 3057, 3064, 3109, 3116, 3120, 3121, 3125, 3132, 3138, 3159, 3540, 3652
Zero-point energy: 178.6 kcal/mol
Entropy at 298.15 K (vibrations below 60 cm^-1 counted as 60): 569.1 J/(mol K)
Rotational constants (GHz): 0.612, 0.293, 0.264

CC(C)[C@@]1([N+](=O)[O-])C[C@H](S(N)(=O)=O)CC[C@@H]1C#N, C10H17N3O4S

35
CC(C)[C@@]1([N+](=O)[O-])C[C@H](S(N)(=O)=O)CC[C@@H]1C#N C10H17N3O4S
H -0.3012 0.3130 -2.3204
S -1.9801 -2.4581 0.7186
C 0.3793 2.9018 -0.9952
H 0.5516 2.4934 -1.9899
O -2.5293 -1.9303 1.9270
H -0.3120 3.7362 -1.1031
H 0.9107 -0.8311 -2.8719
H 0.6065 -1.2528 1.2429
H 1.3220 3.2905 -0.6141
C 1.3917 0.1312 -1.0090
C -0.4021 -1.6174 -1.3517
C -0.2279 1.8821 -0.0347
H 0.2841 -2.4306 -1.1049
H -0.7119 -3.6310 2.1212
N 3.1325 -1.7233 -0.3621
H -1.3979 3.3443 1.0146
O 2.6591 1.7740 0.7586
C 0.3781 -0.4746 -1.9914
H 1.9340 0.9518 -1.4716
C -1.0825 -1.1378 -0.0754
O -2.8028 -3.0652 -0.2790
C 0.6683 0.6456 0.2519
C -0.1070 -0.4966 0.9104
O 1.6035 0.8499 2.4075
H -0.9206 -4.4113 0.6408
H -0.6378 -0.1431 1.7884
H -1.0960 1.9035 1.9796
N 1.7433 1.1129 1.2271
H 0.1899 3.0832 1.7258
C -0.6568 2.5840 1.2538
H -1.8934 -0.4467 -0.3215
N -0.8078 -3.5314 1.1217
H -1.1453 -2.0059 -2.0448
C 2.3845 -0.8884 -0.6458
H -1.1270 1.4782 -0.5036

Vibrational wavenumbers, cm⁻¹: 49, 57, 58, 87, 104, 112, 132, 158, 189, 198, 222, 239, 250, 256, 271, 282, 319, 327, 353, 384, 395, 396, 434, 439, 451, 460, 511, 529, 552, 588, 611, 624, 705, 760, 792, 812, 844, 874, 887, 916, 934, 938, 942, 974, 979, 1016, 1028, 1073, 1082, 1116, 1132, 1141, 1158, 1177, 1189, 1215, 1222, 1266, 1277, 1302, 1315, 1326, 1343, 1354, 1371, 1380, 1385, 1398, 1404, 1408, 1416, 1435, 1494, 1497, 1499, 1506, 1510, 1522, 1524, 1594, 1606, 2291, 3044, 3046, 3048, 3054, 3058, 3064, 3071, 3110, 3118, 3121, 3122, 3124, 3135, 3137, 3157, 3544, 3659
Zero-point energy: 178.7 kcal/mol
Entropy at 298.15 K (vibrations below 60 cm^-1 counted as 60): 569.6 J/(mol K)
Rotational constants (GHz): 0.606, 0.289, 0.266

CC(C)[C@@]1([N+](=O)[O-])C[C@H](S(N)(=O)=O)CC[C@H]1C#N, C10H17N3O4S

35
CC(C)[C@@]1([N+](=O)[O-])C[C@H](S(N)(=O)=O)CC[C@H]1C#N C10H17N3O4S
C 1.9451 1.9820 1.4293
C 1.1738 -1.8738 -0.8533
S -3.1890 -0.6789 -0.1619
H 1.4393 -0.8574 1.0095
H -2.1500 1.6323 1.1848
H -3.2207 -1.5534 -2.2047
H -0.2683 1.8405 2.7788
C 1.5851 -0.6393 -0.0519
H 0.1510 -2.1943 -0.6655
N -2.9130 -1.8450 -1.2880
O -3.8615 -1.2881 0.9408
C 0.7123 0.6190 -0.3275
H 3.2893 -0.3011 -1.3449
H -1.1280 -1.2071 0.7430
H 1.8330 -2.6979 -0.5839
O -3.7271 0.4621 -0.8333
H 0.2410 0.2011 2.4489
C -0.2320 1.0775 2.0027
C -1.6366 0.7335 1.5339
H 3.6361 -1.2532 0.0919
C 3.0801 -0.3939 -0.2790
O 1.8499 2.4249 -1.3490
C -1.5459 -0.2635 0.3865
O 1.2683 0.7536 -2.5954
N 1.3262 1.3388 -1.5249
H 0.2007 2.5304 0.4768
H -0.7054 -0.3655 -1.6109
H -2.2173 0.3169 2.3549
C -0.7271 0.3098 -0.7610
H -3.3150 -2.7267 -1.0037
H 3.4555 0.4895 0.2275
N 2.9189 2.2703 1.9817
H -1.2023 1.2379 -1.0875
H 1.2845 -1.6907 -1.9208
C 0.6489 1.6100 0.8563

Vibrational wavenumbers, cm⁻¹: 47, 54, 70, 74, 105, 129, 153, 168, 186, 194, 225, 229, 235, 253, 267, 289, 308, 330, 353, 382, 386, 413, 419, 438, 471, 484, 499, 514, 545, 586, 632, 651, 666, 745, 787, 810, 856, 879, 904, 920, 934, 942, 953, 980, 980, 1024, 1053, 1088, 1094, 1105, 1134, 1143, 1153, 1174, 1189, 1209, 1217, 1263, 1282, 1292, 1315, 1326, 1332, 1364, 1370, 1383, 1393, 1395, 1401, 1415, 1416, 1437, 1494, 1500, 1505, 1507, 1514, 1522, 1530, 1594, 1605, 2294, 3039, 3048, 3049, 3052, 3053, 3056, 3067, 3074, 3109, 3119, 3121, 3125, 3134, 3150, 3165, 3535, 3647
Zero-point energy: 178.7 kcal/mol
Entropy at 298.15 K (vibrations below 60 cm^-1 counted as 60): 567.9 J/(mol K)
Rotational constants (GHz): 0.668, 0.269, 0.240

NN[C@@H]1CC[C@@H](/C=N/c2ccccc2)Cc2ncccc2S1, C17H20N4S

42
NN[C@@H]1CC[C@@H](/C=N/c2ccccc2)Cc2ncccc2S1 C17H20N4S
C 1.1018 -0.5559 -0.5860
H -0.5039 1.8983 -1.5666
H 0.7799 1.2794 0.4606
H -2.1542 2.1242 -1.0597
S -0.7438 -0.6510 -3.1583
C 0.8222 0.1600 -3.0245
H 2.0157 -0.8766 -0.0844
H -1.6399 -3.0118 3.2028
H 4.1397 1.9779 -2.6172
C -1.4039 1.3610 -1.2689
N 2.7065 0.8319 -1.7002
H -2.7526 -0.0761 -2.1135
H 1.4144 -0.4323 2.1418
C 0.2795 0.3054 0.3926
N -2.5475 1.4538 -3.4354
N -1.5792 2.3094 -4.0364
H -1.2844 -4.1147 5.3980
H -1.1476 1.8531 -4.8332
H -3.0132 0.8890 -4.1362
C -1.0060 -2.5607 3.9534
C -1.1753 0.5039 -0.0149
C 1.3845 0.7797 -4.1385
H -1.6356 -0.4794 -0.1367
C -0.8054 -3.1695 5.1845
H 0.5197 -1.4393 -0.8482
H 0.8642 0.7434 -5.0855
H 1.2126 -0.8560 6.6129
H 0.1445 -3.0320 7.1078
C 0.4191 -0.7360 4.6266
C 1.5462 0.1710 -1.8219
C -0.3757 -1.3516 3.6593
H -1.6904 0.9611 0.8290
N -0.6069 -0.7742 2.3911
C 0.3960 -0.3314 1.7474
C 3.2047 1.4536 -2.7679
C -1.9516 0.5836 -2.4537
H 3.0600 1.9253 -4.8613
H 0.8711 0.2236 4.4146
C -0.0009 -2.5629 6.1455
H -2.0645 3.1309 -4.3668
C 0.6016 -1.3421 5.8654
C 2.5987 1.4338 -4.0174

Vibrational wavenumbers, cm⁻¹: 24, 31, 45, 54, 84, 97, 113, 118, 123, 162, 175, 204, 258, 260, 289, 294, 316, 364, 367, 382, 409, 416, 421, 457, 460, 491, 526, 533, 550, 574, 615, 626, 670, 693, 706, 723, 764, 778, 800, 811, 819, 849, 859, 869, 880, 924, 931, 959, 967, 972, 982, 983, 998, 1000, 1016, 1027, 1045, 1053, 1074, 1086, 1096, 1097, 1105, 1138, 1157, 1170, 1181, 1188, 1192, 1220, 1231, 1245, 1267, 1279, 1288, 1299, 1314, 1316, 1319, 1336, 1343, 1350, 1364, 1389, 1392, 1421, 1454, 1472, 1479, 1484, 1489, 1503, 1514, 1525, 1603, 1617, 1628, 1646, 1664, 1705, 2999, 3014, 3044, 3050, 3056, 3059, 3093, 3104, 3107, 3173, 3179, 3185, 3188, 3194, 3201, 3210, 3211, 3459, 3485, 3583
Zero-point energy: 218.9 kcal/mol
Entropy at 298.15 K (vibrations below 60 cm^-1 counted as 60): 602.6 J/(mol K)
Rotational constants (GHz): 0.547, 0.117, 0.105